## Calculated geometry and vibrations of F/C=C/C=C/C=C\c1ccc(Cl)cc1, C12H10ClF (gas phase, Å, at the energy minimum)

Harmonic vibrations (cm^-1): 27, 41, 82, 97, 108, 156, 192, 244, 268, 293, 314, 363, 384, 417, 438, 477, 545, 552, 627, 641, 702, 747, 769, 818, 826, 845, 863, 885, 926, 970, 975, 988, 1018, 1034, 1086, 1120, 1123, 1149, 1176, 1198, 1214, 1238, 1261, 1306, 1315, 1327, 1336, 1345, 1425, 1451, 1529, 1605, 1630, 1645, 1675, 1703, 3145, 3146, 3166, 3172, 3182, 3185, 3195, 3212, 3213, 3214
Zero-point energy: 480 kJ/mol
Entropy at 298.15 K (vibrations below 60 cm^-1 counted as 60): 482.2 J/(mol K)
Rotational constants (GHz): 1.146, 0.193, 0.169

24
F/C=C/C=C/C=C\c1ccc(Cl)cc1
F -1.28 -3.74 -4.42
C -1.86 -3.09 -3.40
C -1.17 -2.24 -2.63
C -1.79 -1.53 -1.54
C -1.13 -0.67 -0.74
C -1.77 0.05 0.33
C -1.19 0.87 1.23
C 0.25 1.15 1.37
C 1.22 0.15 1.25
C 2.57 0.44 1.40
C 2.96 1.75 1.67
Cl 4.64 2.12 1.86
C 2.01 2.76 1.82
C 0.67 2.45 1.68
H -2.91 -3.33 -3.29
H -0.12 -2.09 -2.84
H -2.84 -1.72 -1.36
H -0.07 -0.49 -0.92
H -2.85 -0.05 0.39
H -1.84 1.42 1.90
H 0.92 -0.87 1.07
H 3.32 -0.33 1.31
H 2.33 3.76 2.05
H -0.07 3.23 1.79